## Computed geometry (isolated molecules, Å, at the energy minimum)

19
C6H11NO
N 1.41 -0.90 -0.51
H -0.22 0.23 1.98
H 1.38 3.44 0.43
H -1.25 0.20 -1.50
H 2.27 1.43 -0.62
C 0.80 0.04 0.11
H -0.13 -2.34 -0.75
C -0.44 -0.13 0.98
C 1.37 1.39 -0.01
H -2.85 0.79 -1.01
C -2.02 0.15 -0.72
C 0.91 -2.26 -0.45
O -1.54 0.62 0.52
H 1.50 -2.87 -1.13
H 1.01 -2.68 0.55
H -0.02 2.48 1.15
H -2.37 -0.88 -0.64
H -0.71 -1.19 1.05
C 0.89 2.49 0.56

Structure: C=C/C(COC)=N/C